Deprotonation enthalpies (calculated, isolated molecules, 298.15 K, ±2 kJ/mol):

**COc1cnc(N)cn1**

ion formed	atom	deprotonation enthalpy (kJ/mol)
COc1cnc([NH-])cn1	N	1507

**COc1cnc(O)cn1**

ion formed	atom	deprotonation enthalpy (kJ/mol)
COc1cnc([O-])cn1	O	1440